Bonds broken and formed (calculated, isolated molecules, 298.15 K, bond dissociation enthalpies in kJ/mol, from a machine-learned potential, ±2 kJ/mol)

O=C=C(S)C[N+](=O)[O-] + Cl -> O=C=C(S)CCl + O=[NH+][O-]; broken C-N in O=C=C(S)C[N+](=O)[O-] 211, Cl-H in Cl 431; formed C-Cl in O=C=C(S)CCl 309, N-H in O=[NH+][O-] 294; ΔH 642 - 603 = 39 kJ/mol

O=C=C(S)Cc1ccc([N+](=O)[O-])cc1 + Cl -> O=C=C(S)Cc1ccc([N+](=O)[O-])cc1Cl + [H][H]; broken C-H in O=C=C(S)Cc1ccc([N+](=O)[O-])cc1 475, Cl-H in Cl 431; formed C-Cl in O=C=C(S)Cc1ccc([N+](=O)[O-])cc1Cl 407, H-H in [H][H] 435; ΔH 906 - 842 = 64 kJ/mol